Bonds broken and formed (computed, gas phase, 298.15 K, bond dissociation enthalpies in kcal/mol, from a machine-learned potential, ±0.6 kcal/mol):

COC(=O)c1cc2ccc(CO)cc2o1 + hydrogen chloride, Cl → O=C(OCCl)c1cc2ccc(CO)cc2o1 + hydrogen, [H][H]: ΔH 16.3 kcal/mol
  broken: C-H in COC(=O)c1cc2ccc(CO)cc2o1 99.4, Cl-H in hydrogen chloride, Cl 103.0
  formed: C-Cl in O=C(OCCl)c1cc2ccc(CO)cc2o1 82.0, H-H in hydrogen, [H][H] 104.1